Conformers (calculated, gas phase, atoms numbered as in the SMILES, hydrogens last, ±0.004 eV)

C=C[C@]12CC[C@H](NS(=O)(=O)C3CCCCC3)CO[C@@H]1CC2:

conformer: shape | ΔE (eV)
- 1: C1-C2-C3-C4 -21°; C5-C6-N7-S8 88°; C6-N7-S8-O9 -12°; N7-S8-C11-C12 -61°; S8 on C11 equatorial | 0.000
- 2: C1-C2-C3-C4 129°; C5-C6-N7-S8 149°; C6-N7-S8-O9 152°; N7-S8-C11-C12 -63°; S8 on C11 equatorial | 0.070
- 3: C1-C2-C3-C4 -99°; C5-C6-N7-S8 151°; C6-N7-S8-O9 -3°; N7-S8-C11-C12 -176°; S8 on C11 equatorial | 0.096

C=C[C@]12CC[C@@H](NS(=O)(=O)C3CCCCC3)CO[C@H]1CC2:

- 1: C1-C2-C3-C4 -18°; C5-C6-N7-S8 -141°; C6-N7-S8-O9 -29°; N7-S8-C11-C12 -173°; S8 on C11 equatorial | 0.000
- 2: C1-C2-C3-C4 -124°; C5-C6-N7-S8 -152°; C6-N7-S8-O9 -153°; N7-S8-C11-C12 -171° | 0.275
- 3: C1-C2-C3-C4 -21°; C5-C6-N7-S8 -152°; C6-N7-S8-O9 -10°; N7-S8-C11-C12 -59° | 0.282
- 4: C1-C2-C3-C4 -126°; C5-C6-N7-S8 -85°; C6-N7-S8-O9 9°; N7-S8-C11-C12 60° | 0.292
- 5: C1-C2-C3-C4 -112°; C5-C6-N7-S8 -176°; C6-N7-S8-O9 174°; N7-S8-C11-C12 -84°; S8 on C11 axial | 0.319

C=C[C@]12CC[C@@H](NS(=O)(=O)C3CCCCC3)CO[C@@H]1CC2:

- 1: C1-C2-C3-C4 -11°; C5-C6-N7-S8 -151°; C6-N7-S8-O9 -15°; N7-S8-C11-C12 -58°; S8 on C11 equatorial | 0.000
- 2: C1-C2-C3-C4 -3°; C5-C6-N7-S8 -76°; C6-N7-S8-O9 -2°; N7-S8-C11-C12 -174°; S8 on C11 equatorial | 0.043
- 3: C1-C2-C3-C4 -4°; C5-C6-N7-S8 -87°; C6-N7-S8-O9 24°; N7-S8-C11-C12 -66°; S8 on C11 axial | 0.045
- 4: C1-C2-C3-C4 -114°; C5-C6-N7-S8 -151°; C6-N7-S8-O9 -10°; N7-S8-C11-C12 -59°; S8 on C11 equatorial | 0.049
- 5: C1-C2-C3-C4 -10°; C5-C6-N7-S8 -152°; C6-N7-S8-O9 -147°; N7-S8-C11-C12 -58°; S8 on C11 axial | 0.058

C=C[C@]12CC[C@H](S(N)(=O)=O)C[C@@H]1[C@H]2[P@](C)CC(C)(C)C:

- 1: C1-C2-C3-C4 -26°; C5-C6-S7-N8 59°; C6-S7-N8-H29 -117°; C12-C13-P14-C15 -87°; C13-P14-C16-C17 -92°; C2 on C3 axial; C13 on C3 equatorial; S7 on C6 equatorial; C13 on C12 equatorial | 0.000
- 2: C1-C2-C3-C4 -25°; C5-C6-S7-N8 59°; C6-S7-N8-H29 118°; C12-C13-P14-C15 -97°; C13-P14-C16-C17 -162°; C2 on C3 axial; C13 on C3 equatorial; S7 on C6 equatorial; C13 on C12 equatorial | 0.033
- 3: C1-C2-C3-C4 163°; C5-C6-S7-N8 -65°; C6-S7-N8-H29 -114°; C12-C13-P14-C15 -84°; C13-P14-C16-C17 -92°; C2 on C3 axial; C13 on C3 equatorial; S7 on C6 equatorial; C13 on C12 equatorial | 0.036
- 4: C1-C2-C3-C4 -24°; C5-C6-S7-N8 172°; C6-S7-N8-H29 -117°; C12-C13-P14-C15 -97°; C13-P14-C16-C17 -163°; C2 on C3 axial; C13 on C3 equatorial; S7 on C6 equatorial; C13 on C12 equatorial | 0.038
- 5: C1-C2-C3-C4 163°; C5-C6-S7-N8 -66°; C6-S7-N8-H29 -113°; C12-C13-P14-C15 -95°; C13-P14-C16-C17 -163°; C2 on C3 axial; C13 on C3 equatorial; S7 on C6 equatorial; C13 on C12 equatorial | 0.066